Proton affinities (calculated, gas phase, 298.15 K, machine-learned potential, ±0.02 eV):

C=Cc1ccc2nc(N)[nH]c2c1

ion formed: atom; proton affinity (eV)
C=Cc1ccc2[nH+]c(N)[nH]c2c1: N; 10.079
C=Cc1ccc2nc([NH3+])[nH]c2c1: N; 8.653

C=Cc1ccc2nc(NC(C)=O)[nH]c2c1

C=Cc1ccc2[nH+]c(NC(C)=O)[nH]c2c1: N; 9.918